**Computed proton affinity by substituent (gas phase, 298.15 K, ±2 kJ/mol)**

substituent,molecule,product,proton affinity (kJ/mol)
nitro,NC(C(=O)NCO)[N+](=O)[O-],[NH3+]C(C(=O)NCO)[N+](=O)[O-],847.6
hydroxy,NC(O)C(=O)NCO,[NH3+]C(O)C(=O)NCO,888.2
acetyl,CC(=O)C(N)C(=O)NCO,CC(=O)C([NH3+])C(=O)NCO,905.7
methoxy,COC(N)C(=O)NCO,COC([NH3+])C(=O)NCO,906.4
methyl,CC(N)C(=O)NCO,CC([NH3+])C(=O)NCO,912.6
methylthio,CSC(N)C(=O)NCO,CSC([NH3+])C(=O)NCO,916.0
amino,NC(N)C(=O)NCO,NC([NH3+])C(=O)NCO,916.2
cyclopropyl,NC(C(=O)NCO)C1CC1,[NH3+]C(C(=O)NCO)C1CC1,928.2